Enthalpies of homolysis, computed (isolated molecules, 298.15 K, some bonds left out, machine-learned potential, ±0.5 kcal/mol)

CC(=O)c1cccc(OCN(C)C)c1

bond: radicals formed; enthalpy of homolysis (kcal/mol)
C-C: methyl radical, [CH3] + CN(C)COc1cccc([C]=O)c1; 85.1
C-C: acetyl radical, C[C]=O + CN(C)COc1c[c]ccc1; 98.3
C-O: CC(=O)c1c[c]ccc1 + CN(C)C[O]; 102.2
C-O: CC(=O)c1cccc([O])c1 + [CH2]N(C)C; 64.3
C-N: [CH2]Oc1cccc(C(C)=O)c1 + C[N]C; 82.5
C-N: C[N]COc1cccc(C(C)=O)c1 + methyl radical, [CH3]; 81.2
C-H: [CH2]C(=O)c1cccc(OCN(C)C)c1 + hydrogen atom, [H]; 96.7
C-H: CC(=O)c1[c]ccc(OCN(C)C)c1 + hydrogen atom, [H]; 112.9
C-H: CC(=O)c1c[c]cc(OCN(C)C)c1 + hydrogen atom, [H]; 112.7
C-H: CC(=O)c1cc[c]c(OCN(C)C)c1 + hydrogen atom, [H]; 113.1
C-H: CC(=O)c1cccc(O[CH]N(C)C)c1 + hydrogen atom, [H]; 94.5
C-H: [CH2]N(C)COc1cccc(C(C)=O)c1 + hydrogen atom, [H]; 93.8
C-H: CC(=O)c1[c]c(OCN(C)C)ccc1 + hydrogen atom, [H]; 112.2

CS(=O)(=O)c1ccccc1Cl

C-S: methyl radical, [CH3] + O=[S](=O)c1ccccc1Cl; 72.6
C-S: C[S](=O)=O + Clc1[c]cccc1; 80.8
C-Cl: CS(=O)(=O)c1[c]cccc1 + chlorine atom, [Cl]; 94.8
C-H: [CH2]S(=O)(=O)c1ccccc1Cl + hydrogen atom, [H]; 104.3
C-H: CS(=O)(=O)c1[c]cccc1Cl + hydrogen atom, [H]; 115.0
C-H: CS(=O)(=O)c1c[c]ccc1Cl + hydrogen atom, [H]; 113.9
C-H: CS(=O)(=O)c1cc[c]cc1Cl + hydrogen atom, [H]; 113.3
C-H: CS(=O)(=O)c1ccc[c]c1Cl + hydrogen atom, [H]; 114.6

NCc1nccs1

C-N: amino radical, [NH2] + [CH2]c1nccs1; 72.5
C-C: [CH2]N + [c]1nccs1; 96.4
N-H: [NH]Cc1nccs1 + hydrogen atom, [H]; 99.8
C-H: N[CH]c1nccs1 + hydrogen atom, [H]; 76.7
C-H: NCc1n[c]cs1 + hydrogen atom, [H]; 114.2
C-H: NCc1nc[c]s1 + hydrogen atom, [H]; 117.8

Cc1ccc(NC(=S)NCl)cc1

C-C: methyl radical, [CH3] + S=C(NCl)Nc1cc[c]cc1; 103.9
C-N: Cc1cc[c]cc1 + [NH]C(=S)NCl; 96.8
C-N: Cc1ccc(N[C]=S)cc1 + [NH]Cl; 75.7
Cl-N: Cc1ccc(NC([NH])=S)cc1 + chlorine atom, [Cl]; 50.4
C-H: [CH2]c1ccc(NC(=S)NCl)cc1 + hydrogen atom, [H]; 89.1
C-H: Cc1[c]cc(NC(=S)NCl)cc1 + hydrogen atom, [H]; 112.9
C-H: Cc1c[c]c(NC(=S)NCl)cc1 + hydrogen atom, [H]; 109.3
N-H: Cc1ccc([N]C(=S)NCl)cc1 + hydrogen atom, [H]; 91.2
N-H: Cc1ccc(NC(=S)[N]Cl)cc1 + hydrogen atom, [H]; 88.5

CS(=O)(=O)C1CC(Br)C(=O)O1

C-S: methyl radical, [CH3] + O=C1OC([S](=O)=O)CC1Br; 73.5
C-S: C[S](=O)=O + O=C1O[CH]CC1Br; 68.4
C-Br: CS(=O)(=O)C1C[CH]C(=O)O1 + bromine atom, [Br]; 61.3
C-H: [CH2]S(=O)(=O)C1CC(Br)C(=O)O1 + hydrogen atom, [H]; 105.6
C-H: CS(=O)(=O)[C]1CC(Br)C(=O)O1 + hydrogen atom, [H]; 99.2
C-H: CS(=O)(=O)C1[CH]C(Br)C(=O)O1 + hydrogen atom, [H]; 97.6
C-H: CS(=O)(=O)C1C[C](Br)C(=O)O1 + hydrogen atom, [H]; 91.8